**Computed bonds broken and formed (gas phase, 298.15 K, bond dissociation enthalpies in kJ/mol, ±2 kJ/mol)**

CP(C)C1CCCC1F + CCl (chloromethane) -> CP(C)C + FC1CCCC1Cl: ΔH -14.0 kJ/mol
  broken: P-C in CP(C)C1CCCC1F 294.2, C-Cl in CCl (chloromethane) 349.7
  formed: P-C in CP(C)C 310.6, C-Cl in FC1CCCC1Cl 347.3